# Bonds broken and formed, computed (gas phase, 298.15 K, bond dissociation enthalpies in kcal/mol, ±0.5 kcal/mol)

acetylcyclopentane, CC(=O)C1CCCC1 + bromine, BrBr → CC(=O)C1CCCC1Br + hydrogen bromide, Br: ΔH -13.5 kcal/mol
  broken: C-H in acetylcyclopentane, CC(=O)C1CCCC1 97.0, Br-Br in bromine, BrBr 46.0
  formed: C-Br in CC(=O)C1CCCC1Br 69.3, H-Br in hydrogen bromide, Br 87.2